Bond dissociation enthalpy by substituent (calculated, isolated molecules, 298.15 K, ±0.03 eV)

{"substituent": "H", "molecule": "COC(=O)c1ccccn1", "product": "COC(=O)c1ccc[c]n1 + [H]", "bond_dissociation_enthalpy_ev": 4.660}
{"substituent": "vinyl", "molecule": "C=Cc1cccnc1C(=O)OC", "product": "C=Cc1cc[c]nc1C(=O)OC + [H]", "bond_dissociation_enthalpy_ev": 4.662}
{"substituent": "isopropyl", "molecule": "COC(=O)c1ncccc1C(C)C", "product": "COC(=O)c1n[c]ccc1C(C)C + [H]", "bond_dissociation_enthalpy_ev": 4.662}
{"substituent": "phenyl", "molecule": "COC(=O)c1ncccc1-c1ccccc1", "product": "COC(=O)c1n[c]ccc1-c1ccccc1 + [H]", "bond_dissociation_enthalpy_ev": 4.684}
{"substituent": "fluoro", "molecule": "COC(=O)c1ncccc1F", "product": "COC(=O)c1n[c]ccc1F + [H]", "bond_dissociation_enthalpy_ev": 4.690}
{"substituent": "hydroxy", "molecule": "COC(=O)c1ncccc1O", "product": "COC(=O)c1n[c]ccc1O + [H]", "bond_dissociation_enthalpy_ev": 4.690}
{"substituent": "bromo", "molecule": "COC(=O)c1ncccc1Br", "product": "COC(=O)c1n[c]ccc1Br + [H]", "bond_dissociation_enthalpy_ev": 4.697}
{"substituent": "nitro", "molecule": "COC(=O)c1ncccc1[N+](=O)[O-]", "product": "COC(=O)c1n[c]ccc1[N+](=O)[O-] + [H]", "bond_dissociation_enthalpy_ev": 4.715}